Conformers of C#CC[C@@H]1C[C@H]1/C=C\NC(C)=O (calculated, isolated molecules, atoms numbered as in the SMILES, hydrogens last, ±0.004 eV)

| conformer | shape | relative energy (eV) |
| --- | --- | --- |
| 1 | C2-C3-C4-C5 149°; C5-C6-C7-C8 124°; C7-C8-N9-C10 -177°; C8-N9-C10-C11 -177° | 0.000 |
| 2 | C2-C3-C4-C5 149°; C5-C6-C7-C8 142°; C7-C8-N9-C10 178°; C8-N9-C10-C11 -1° | 0.055 |
| 3 | C2-C3-C4-C5 38°; C5-C6-C7-C8 131°; C7-C8-N9-C10 -178°; C8-N9-C10-C11 -177° | 0.120 |
| 4 | C2-C3-C4-C5 154°; C5-C6-C7-C8 -57°; C7-C8-N9-C10 178°; C8-N9-C10-C11 -179° | 0.125 |
| 5 | C2-C3-C4-C5 153°; C5-C6-C7-C8 -57°; C7-C8-N9-C10 -180°; C8-N9-C10-C11 177° | 0.127 |